**Conformers, calculated (gas phase, atoms numbered as in the SMILES, hydrogens last, machine-learned potential, ±0.004 eV)**

**C=C(CO/C=C/[N+](=O)[O-])[Si](C)(C)C**

| conformer | shape | relative energy (eV) |
| --- | --- | --- |
| 1 | C1-C2-C3-O4 -139°; C2-C3-O4-C5 75°; C3-O4-C5-C6 -1°; C5-C6-N7-O8 179°; C1-C2-Si10-C11 -13° | 0.000 |
| 2 | C1-C2-C3-O4 -132°; C2-C3-O4-C5 -175°; C3-O4-C5-C6 -1°; C5-C6-N7-O8 -1°; C1-C2-Si10-C11 102° | 0.011 |
| 3 | C1-C2-C3-O4 13°; C2-C3-O4-C5 78°; C3-O4-C5-C6 -3°; C5-C6-N7-O8 179°; C1-C2-Si10-C11 129° | 0.027 |

**C=C(CO/C=C\[N+](=O)[O-])[Si](C)(C)C**

| conformer | shape | relative energy (eV) |
| --- | --- | --- |
| 1 | C1-C2-C3-O4 129°; C2-C3-O4-C5 -74°; C3-O4-C5-C6 173°; C5-C6-N7-O8 -5°; C1-C2-Si10-C11 16° | 0.000 |
| 2 | C1-C2-C3-O4 136°; C2-C3-O4-C5 178°; C3-O4-C5-C6 -174°; C5-C6-N7-O8 -179°; C1-C2-Si10-C11 24° | 0.046 |
| 3 | C1-C2-C3-O4 134°; C2-C3-O4-C5 172°; C3-O4-C5-C6 180°; C5-C6-N7-O8 2°; C1-C2-Si10-C11 141° | 0.047 |

**C=C(CO/C=C/[N+](=O)[O-])c1ccc([N+](=O)[O-])cc1**

| conformer | shape | relative energy (eV) |
| --- | --- | --- |
| 1 | C1-C2-C3-O4 140°; C2-C3-O4-C5 -70°; C3-O4-C5-C6 0°; C5-C6-N7-O8 0°; C1-C2-C10-C11 -35° | 0.000 |
| 2 | C1-C2-C3-O4 127°; C2-C3-O4-C5 177°; C3-O4-C5-C6 0°; C5-C6-N7-O8 180°; C1-C2-C10-C11 -31° | 0.006 |
| 3 | C1-C2-C3-O4 -102°; C2-C3-O4-C5 179°; C3-O4-C5-C6 0°; C5-C6-N7-O8 178°; C1-C2-C10-C11 152° | 0.014 |
| 4 | C1-C2-C3-O4 1°; C2-C3-O4-C5 -179°; C3-O4-C5-C6 1°; C5-C6-N7-O8 1°; C1-C2-C10-C11 41° | 0.029 |
| 5 | C1-C2-C3-O4 14°; C2-C3-O4-C5 78°; C3-O4-C5-C6 -5°; C5-C6-N7-O8 -1°; C1-C2-C10-C11 145° | 0.037 |